## Electron affinities of radicals, calculated (gas phase, 298.15 K, ±2 kJ/mol)

radical: anion, electron affinity (kJ/mol)
C=COCC=C[CH]C#N: C=COCC=C[CH-]C#N, 187.9
C=COCC=CCC[O]: C=COCC=CCC[O-], 202.9